# Calculated electron affinities of radicals (isolated molecules, 298.15 K, from a machine-learned potential, ±2 kJ/mol)

radical                     anion                        electron affinity (kJ/mol)
[C]#CN(NC(C)=O)C(=O)O       [C-]#CN(NC(C)=O)C(=O)O       357.7
C#CN([N]C(C)=O)C(=O)O       C#CN([N-]C(C)=O)C(=O)O       343.9
C#CN(NC([CH2])=O)C(=O)O     C#CN(NC([CH2-])=O)C(=O)O     250.5
C#CN(NC(C)=O)C([O])=O       C#CN(NC(C)=O)C(=O)[O-]       425.0
[C]#CN(S)C(=O)O             [C-]#CN(S)C(=O)O             327.4
C#CN([S])C(=O)O             C#CN([S-])C(=O)O             286.7
C#CN(S)C([O])=O             C#CN(S)C(=O)[O-]             392.4
C=C(C)N(C([O])=O)N(C)C      C=C(C)N(C(=O)[O-])N(C)C      342.5
C=C(C)N(Cc1ccccc1)C([O])=O  C=C(C)N(Cc1ccccc1)C(=O)[O-]  359.7